Geometry (calculated, gas phase, Å, at the energy minimum)

38
C10H14FN7O5S
H -3.000 -2.889 0.226
N -0.865 -0.469 -0.436
N -2.726 -2.078 0.763
N -1.209 1.200 -2.546
C -0.501 1.722 -1.532
N 2.146 2.610 0.843
C -1.347 -2.179 1.228
O -1.573 2.080 1.314
H -3.363 -2.004 1.542
H 4.000 3.498 0.591
C 2.963 3.671 0.836
N -0.029 -2.239 -2.261
H 2.030 -3.304 -0.906
H 1.756 -1.125 0.160
C -0.100 0.727 -0.442
S -0.251 1.545 1.182
N 2.632 4.929 1.106
H -1.211 -1.499 2.068
C 0.484 4.207 1.408
O -0.158 2.887 -1.442
O 1.027 -1.674 -2.516
O 0.236 0.599 2.145
H 0.964 0.528 -0.565
H -1.410 1.790 -3.332
C 1.172 -3.175 -0.255
H -1.054 -3.181 1.552
C 0.898 2.908 1.130
H -0.903 -3.652 -1.008
H -0.545 4.446 1.626
F 1.034 -4.304 0.529
H -1.359 0.207 -2.605
C 1.083 -1.879 0.559
C -0.393 -1.707 0.131
C -0.167 -2.859 -0.935
H 1.246 -1.974 1.629
N 1.362 5.203 1.405
O -1.020 -2.225 -2.976
H -1.849 -0.341 -0.216

Structure: NC[C@@]1(N[C@@H](C(N)=O)S(=O)(=O)c2cnncn2)C[C@@H](F)[C@@H]1[N+](=O)[O-]

13
C5H2N4O2
N -2.455 0.785 -1.224
C -1.182 0.435 -0.560
N -0.679 1.342 0.244
H -1.032 -1.524 -1.471
N 0.547 -1.091 -0.200
O -2.934 1.876 -1.009
C -0.589 -0.801 -0.804
H 4.208 -0.837 2.356
N 0.462 1.060 0.858
C 3.293 -0.631 1.857
O -2.919 -0.084 -1.952
C 1.025 -0.133 0.613
C 2.256 -0.397 1.292

Structure: C#Cc1ncc([N+](=O)[O-])nn1

21
C10H9NS
H 0.761 -2.959 2.598
C -1.101 -0.418 0.362
H 1.949 -0.980 1.719
C 0.616 1.715 -0.882
N -2.349 -4.527 2.568
C 0.253 -0.207 0.655
H -0.096 3.246 -3.183
C -1.097 -2.451 1.652
H -2.814 -1.682 0.617
H -1.644 0.302 -0.235
C 0.246 -2.247 1.969
C 0.906 -1.133 1.475
C 1.007 0.934 0.137
C -1.790 -3.599 2.159
H -0.302 1.518 -1.423
C -1.770 -1.528 0.846
C 0.989 3.220 -3.103
S 1.490 3.137 -1.375
H 1.388 2.379 -3.664
H 1.395 4.145 -3.504
H 1.962 1.134 0.611

Structure: CS/C=C/c1ccc(C#N)cc1